Acidities (computed, isolated molecules, 298.15 K, ±2 kJ/mol):

N#CC=NCO

ion formed: atom, deprotonation enthalpy (kJ/mol)
- N#CC=NC[O-]: O, 1459

N#CCC=NCC1CC1

- N#C[CH-]C=NCC1CC1: C, 1431

N#CCC=NCCC#N

- N#C[CH-]C=NCCC#N: C, 1408
- N#C[CH-]CN=CCC#N: C, 1512